# Bond lengths and angles of CS(=O)(=O)c1cc2ccc(CN)cc2o1, computed (isolated molecules, atoms numbered as in the SMILES, hydrogens last)

bond	length (Å)
C1-S2	1.763
S2=O3	1.430
S2=O4	1.428
S2-C5	1.749
C5:C6	1.353
C6:C7	1.438
C7:C8	1.399
C8:C9	1.383
C9:C10	1.409
C10-C11	1.510
C11-N12	1.458
C10:C13	1.388
C13:C14	1.385
C14:O15	1.367
O15:C5	1.367
C14:C7	1.397
C1-H16	1.088
C1-H17	1.086
C1-H18	1.087
C6-H19	1.075
C8-H20	1.080
C9-H21	1.082
C11-H22	1.095
C11-H23	1.092
N12-H24	1.012
N12-H25	1.010
C13-H26	1.079

angle	value (degrees)
C1-S2-O3	109.1
C1-S2-O4	107.9
C1-S2-C5	102.8
O3-S2-O4	121.1
O3-S2-C5	105.7
O4-S2-C5	108.8
S2-C5-C6	129.2
S2-C5-O15	117.5
C6-C5-O15	113.3
C5-C6-C7	105.1
C6-C7-C8	135.6
C6-C7-C14	105.8
C8-C7-C14	118.7
C7-C8-C9	118.1